# Reaction energies, calculated (gas phase, 298.15 K, ±3 kJ/mol)

reaction: type, reaction enthalpy (kJ/mol)
- NC(N)C(=O)OCC=O + C → CC(N)N + O=CCOC=O: exchange of groups with methane, 32.2
- NC(N)C(=O)OCC=O + NO → NC(N)C(=O)OCC=NO + O: oxime formation, -54.0
- NC(N)C(=O)OCC=O + O → NC(N)C(=O)O + O=CCO: hydrolysis of the C(=O)-O bond, -2.0
- NC(N)C(=O)OCC=O + ClCl → NC(N)(Cl)C(=O)OCC=O + Cl: chlorination of a saturated carbon, -142.8